## Electron affinities of radicals, calculated (gas phase, 298.15 K, from a machine-learned potential, ±0.02 eV)

radical	anion	electron affinity (eV)
C[C](C#N)CC(C)C	C[C-](C#N)CC(C)C	1.212
CC(=O)[C]1CCCCC1C(C)C	CC(=O)[C-]1CCCCC1C(C)C	1.567
C#CC1[C](C(=O)OC)CCCC1C	C#CC1[C-](C(=O)OC)CCCC1C	1.692
COC(=O)c1cccc(C(=O)[CH]O)c1	COC(=O)c1cccc(C(=O)[CH-]O)c1	1.927
[NH]c1ccc(CCO[N+](=O)[O-])cc1	[NH-]c1ccc(CCO[N+](=O)[O-])cc1	1.950
[CH2]C(=O)C1CCCCC1C(C)C	[CH2-]C(=O)C1CCCCC1C(C)C	2.003
[CH2]C(=O)OC=COCc1ccccc1	[CH2-]C(=O)OC=COCc1ccccc1	2.280
[CH2]S(=O)(=O)c1cscc1OC	[CH2-]S(=O)(=O)c1cscc1OC	2.378
COC(=O)[C](CO)c1cccc(Br)c1NCc1cccs1	COC(=O)[C-](CO)c1cccc(Br)c1NCc1cccs1	2.456
COC(=O)C(CO)c1cccc(Br)c1[N]Cc1cccs1	COC(=O)C(CO)c1cccc(Br)c1[N-]Cc1cccs1	2.532
O=C(OCCc1ccccc1)c1cccc([S])c1	O=C(OCCc1ccccc1)c1cccc([S-])c1	2.646
COC(=O)c1cccc(C(=O)C[O])c1	COC(=O)c1cccc(C(=O)C[O-])c1	2.654
COC(=O)C(C[O])c1cccc(Br)c1NCc1cccs1	COC(=O)C(C[O-])c1cccc(Br)c1NCc1cccs1	3.009
[C]#CC1C(C)CCCC1C(=O)OC	[C-]#CC1C(C)CCCC1C(=O)OC	3.131